Reaction enthalpies from bond strengths, calculated (isolated molecules, 298.15 K, bond dissociation enthalpies in kJ/mol, ±2 kJ/mol):

CC(=O)NC1COC(C(F)(F)F)C1 + methane (C) -> acetone (CC(C)=O) + NC1COC(C(F)(F)F)C1
Broken: C-N in CC(=O)NC1COC(C(F)(F)F)C1 406.0, C-H in methane (C) 438.0
Formed: C-C in acetone (CC(C)=O) 352.2, N-H in NC1COC(C(F)(F)F)C1 421.4
ΔH = 844.0 - 773.6 = 70.4 kJ/mol